## Computed bond strengths (isolated molecules, 298.15 K, from a machine-learned potential, ±2 kJ/mol)

### NC(=O)CS(=O)(=O)c1cnoc1

{"bond": "C-N", "radicals_formed": "[NH2] + O=[C]CS(=O)(=O)c1cnoc1", "bond_dissociation_enthalpy_kj_per_mol": 429}
{"bond": "C-C", "radicals_formed": "N[C]=O + [CH2]S(=O)(=O)c1cnoc1", "bond_dissociation_enthalpy_kj_per_mol": 375}
{"bond": "C-S", "radicals_formed": "[CH2]C(N)=O + O=[S](=O)c1cnoc1", "bond_dissociation_enthalpy_kj_per_mol": 291}
{"bond": "C-S", "radicals_formed": "NC(=O)C[S](=O)=O + [c]1cnoc1", "bond_dissociation_enthalpy_kj_per_mol": 372}
{"bond": "N-H", "radicals_formed": "[NH]C(=O)CS(=O)(=O)c1cnoc1 + [H]", "bond_dissociation_enthalpy_kj_per_mol": 483}
{"bond": "C-H", "radicals_formed": "NC(=O)[CH]S(=O)(=O)c1cnoc1 + [H]", "bond_dissociation_enthalpy_kj_per_mol": 415}
{"bond": "C-H", "radicals_formed": "NC(=O)CS(=O)(=O)c1[c]noc1 + [H]", "bond_dissociation_enthalpy_kj_per_mol": 497}
{"bond": "C-H", "radicals_formed": "NC(=O)CS(=O)(=O)c1[c]onc1 + [H]", "bond_dissociation_enthalpy_kj_per_mol": 504}

### NC(=O)CSc1ccccc1Cc1ccon1

{"bond": "C-N", "radicals_formed": "[NH2] + O=[C]CSc1ccccc1Cc1ccon1", "bond_dissociation_enthalpy_kj_per_mol": 422}
{"bond": "C-C", "radicals_formed": "N[C]=O + [CH2]Sc1ccccc1Cc1ccon1", "bond_dissociation_enthalpy_kj_per_mol": 343}
{"bond": "C-S", "radicals_formed": "[CH2]C(N)=O + [S]c1ccccc1Cc1ccon1", "bond_dissociation_enthalpy_kj_per_mol": 274}
{"bond": "C-S", "radicals_formed": "NC(=O)C[S] + [c]1ccccc1Cc1ccon1", "bond_dissociation_enthalpy_kj_per_mol": 371}
{"bond": "C-C", "radicals_formed": "NC(=O)CSc1[c]cccc1 + [CH2]c1ccon1", "bond_dissociation_enthalpy_kj_per_mol": 400}
{"bond": "C-C", "radicals_formed": "[CH2]c1ccccc1SCC(N)=O + [c]1ccon1", "bond_dissociation_enthalpy_kj_per_mol": 409}
{"bond": "N-H", "radicals_formed": "[NH]C(=O)CSc1ccccc1Cc1ccon1 + [H]", "bond_dissociation_enthalpy_kj_per_mol": 475}
{"bond": "C-H", "radicals_formed": "NC(=O)[CH]Sc1ccccc1Cc1ccon1 + [H]", "bond_dissociation_enthalpy_kj_per_mol": 379}
{"bond": "C-H", "radicals_formed": "NC(=O)CSc1[c]cccc1Cc1ccon1 + [H]", "bond_dissociation_enthalpy_kj_per_mol": 470}
{"bond": "C-H", "radicals_formed": "NC(=O)CSc1c[c]ccc1Cc1ccon1 + [H]", "bond_dissociation_enthalpy_kj_per_mol": 473}
{"bond": "C-H", "radicals_formed": "NC(=O)CSc1cc[c]cc1Cc1ccon1 + [H]", "bond_dissociation_enthalpy_kj_per_mol": 474}
{"bond": "C-H", "radicals_formed": "NC(=O)CSc1ccc[c]c1Cc1ccon1 + [H]", "bond_dissociation_enthalpy_kj_per_mol": 469}
{"bond": "C-H", "radicals_formed": "NC(=O)CSc1ccccc1[CH]c1ccon1 + [H]", "bond_dissociation_enthalpy_kj_per_mol": 363}
{"bond": "C-H", "radicals_formed": "NC(=O)CSc1ccccc1Cc1[c]con1 + [H]", "bond_dissociation_enthalpy_kj_per_mol": 509}
{"bond": "C-H", "radicals_formed": "NC(=O)CSc1ccccc1Cc1c[c]on1 + [H]", "bond_dissociation_enthalpy_kj_per_mol": 496}